# Calculated electron affinities of radicals (isolated molecules, 298.15 K, ±0.02 eV)

| radical | anion | electron affinity (eV) |
| --- | --- | --- |
| [CH2]C(=O)c1ccc(C(N)=O)[nH]1 | [CH2-]C(=O)c1ccc(C(N)=O)[nH]1 | 2.320 |
| CC(=O)c1ccc(C([NH])=O)[nH]1 | CC(=O)c1ccc(C([NH-])=O)[nH]1 | 3.352 |
| CC(=O)C1=CC=C(C(N)=O)[N]1 | CC(=O)c1ccc(C(N)=O)[n-]1 | 3.335 |